# Bond lengths and angles of CC(C)[C@H](OC(F)(F)F)c1c(F)sc(F)c1[N+](=O)[O-], computed (gas phase, atoms numbered as in the SMILES, hydrogens last)

| bond | length (Å) |
| --- | --- |
| C1-C2 | 1.525 |
| C2-C3 | 1.523 |
| C2-C4 | 1.525 |
| C4-O5 | 1.450 |
| O5-C6 | 1.338 |
| C6-F7 | 1.319 |
| C6-F8 | 1.338 |
| C6-F9 | 1.341 |
| C4-C10 | 1.507 |
| C10:C11 | 1.354 |
| C11-F12 | 1.324 |
| C11:S13 | 1.728 |
| S13:C14 | 1.719 |
| C14-F15 | 1.313 |
| C14:C16 | 1.361 |
| C16-N17 | 1.445 |
| N17=O18 | 1.226 |
| N17-O19 | 1.220 |
| C16:C10 | 1.441 |

| angle | value (degrees) |
| --- | --- |
| C1-C2-C3 | 110.7 |
| C1-C2-C4 | 110.2 |
| C3-C2-C4 | 110.2 |
| C2-C4-O5 | 107.2 |
| C2-C4-C10 | 113.5 |
| O5-C4-C10 | 108.3 |
| C4-O5-C6 | 114.9 |
| O5-C6-F7 | 108.5 |
| O5-C6-F8 | 112.5 |
| O5-C6-F9 | 112.6 |
| F7-C6-F8 | 108.3 |
| F7-C6-F9 | 108.4 |
| F8-C6-F9 | 106.3 |
| C4-C10-C11 | 123.2 |